Tautomers, computed (gas phase, 298.15 K, machine-learned potential, ±0.5 kcal/mol)

tautomer A: tautomer B | ΔH (A to B) (kcal/mol) | ΔG (A to B) (kcal/mol) | B at equilibrium (%)
CC(O)=CNC(=O)NC=O: CC(=O)CNC(=O)NC=O | -11.1 | -10.4 | >99
CC(O)=CNC(=O)N=CO: CC(=O)CNC(=O)NC=O | -15.6 | -16.0 | >99
C=C(O)CN=C(O)NC=O: CC(=O)CNC(=O)NC=O | -26.3 | -27.3 | >99
CC(O)=CN=C(O)NC=O: CC(=O)CNC(=O)NC=O | -18.1 | -19.0 | >99
CC(O)=CNS(=O)(=O)c1cccc(Br)c1: CC(=O)CNS(=O)(=O)c1cccc(Br)c1 | -6.4 | -7.1 | >99
C=C(O)CNS(=O)(=O)c1cccc(Br)c1: CC(=O)CNS(=O)(=O)c1cccc(Br)c1 | -11.5 | -12.3 | >99